One bond to hydrogen stretched or pressed: computed positions (Å) and forces (eV/Å, ±0.009); atoms in the order of the SMILES, hydrogens last

molecule                           bond     relaxed length (Å)  length (Å)  force on H, away from its neighbour (eV/Å)  energy above the relaxed shape (eV)
CC(=O)O[C@@H]1CCC=C[C@@H]1c1ccco1  C13–H28  1.08                1.18        -2.90                                       0.17
CO[C@@H](C)F                       C1–H7    1.09                1.20        -2.72                                       0.16
OC/C=C/C=N/Cc1ccccc1               C2–H15   1.10                1.42        -4.23                                       0.94

**CC(=O)O[C@@H]1CCC=C[C@@H]1c1ccco1**

atom x y z Fx Fy Fz
C1 -0.38 3.46 -1.10 0.01 0.01 -0.04
C2 0.54 2.45 -0.47 0.04 0.00 0.06
O3 1.33 2.68 0.41 -0.03 0.00 -0.04
O4 0.36 1.24 -1.01 0.00 -0.02 -0.01
C5 1.11 0.16 -0.43 0.00 0.02 0.02
C6 1.06 -0.99 -1.40 0.01 0.00 -0.03
C7 1.95 -2.12 -0.90 -0.01 -0.01 0.01
C8 1.75 -2.39 0.56 0.03 -0.03 -0.03
C9 1.12 -1.55 1.38 -0.01 0.02 0.03
C10 0.54 -0.23 0.94 0.02 -0.01 -0.02
C11 -0.95 -0.29 0.94 -0.01 0.01 0.00
C12 -1.85 -1.29 0.78 -0.04 -0.11 -0.02
C13 -3.15 -0.70 0.87 -2.39 -1.26 -0.19
C14 -2.94 0.62 1.07 -0.11 0.03 0.00
O15 -1.61 0.90 1.13 -0.02 -0.02 0.00
H16 -0.23 3.48 -2.18 -0.01 0.00 0.03
H17 -0.19 4.44 -0.67 0.00 0.00 0.00
H18 -1.41 3.15 -0.91 0.00 0.00 0.00
H19 2.14 0.50 -0.28 0.00 0.00 0.00
H20 0.03 -1.33 -1.49 -0.01 0.00 0.01
H21 1.38 -0.65 -2.38 0.00 0.00 0.01
H22 3.01 -1.88 -1.08 0.00 0.01 0.00
H23 1.76 -3.03 -1.47 0.00 0.00 0.00
H24 2.16 -3.31 0.96 -0.01 0.01 0.00
H25 0.99 -1.80 2.42 0.00 -0.01 0.00
H26 0.83 0.54 1.66 0.00 0.00 0.01
H27 -1.61 -2.33 0.63 0.00 0.01 0.00
H28 -4.20 -1.24 0.78 2.57 1.33 0.20
H29 -3.60 1.46 1.21 0.00 0.00 0.00

**CO[C@@H](C)F**

atom x y z Fx Fy Fz
C1 -1.61 0.86 -0.40 -2.09 0.12 1.29
O2 -0.77 0.00 0.35 -0.10 0.04 0.00
C3 0.50 -0.08 -0.16 0.00 0.04 -0.01
C4 1.35 -0.91 0.75 0.02 -0.01 -0.01
F5 0.47 -0.69 -1.41 0.00 -0.01 -0.01
H6 -1.16 1.85 -0.48 -0.06 0.01 0.06
H7 -2.64 0.95 0.21 2.33 -0.18 -1.39
H8 -1.80 0.46 -1.39 -0.08 0.00 0.06
H9 0.91 0.92 -0.34 0.00 -0.01 0.00
H10 1.42 -0.43 1.73 0.00 0.01 0.01
H11 2.35 -1.02 0.33 -0.01 0.00 0.00
H12 0.90 -1.89 0.87 -0.01 0.00 0.00

**OC/C=C/C=N/Cc1ccccc1**

atom x y z Fx Fy Fz
O1 -1.89 -3.32 -4.00 0.38 -0.23 0.36
C2 -0.75 -3.61 -3.20 -1.23 -1.79 2.39
C3 -0.07 -2.37 -2.71 -0.18 -0.25 0.35
C4 0.12 -2.09 -1.42 0.05 0.06 -0.01
C5 0.78 -0.87 -0.98 0.02 0.03 0.01
N6 0.96 -0.63 0.26 0.00 -0.01 -0.02
C7 1.61 0.63 0.60 0.02 0.01 0.03
C8 0.71 1.49 1.45 -0.01 0.00 -0.01
C9 0.45 2.81 1.10 0.03 -0.01 -0.05
C10 -0.37 3.60 1.89 -0.01 0.00 0.02
C11 -0.94 3.08 3.04 -0.02 0.02 0.01
C12 -0.69 1.76 3.40 -0.01 0.03 0.01
C13 0.13 0.97 2.61 0.03 -0.08 0.00
H14 -2.48 -2.79 -3.47 0.00 0.03 0.02
H15 -1.09 -4.44 -2.10 1.13 2.45 -3.26
H16 -0.08 -4.18 -3.85 -0.11 -0.22 0.21
H17 0.25 -1.67 -3.48 -0.02 -0.05 -0.04
H18 -0.20 -2.77 -0.64 -0.03 -0.02 -0.02
H19 1.11 -0.17 -1.76 0.00 0.01 0.00
H20 2.51 0.38 1.16 -0.02 0.00 -0.02
H21 1.92 1.19 -0.30 -0.01 0.00 0.00
H22 0.89 3.22 0.20 -0.01 0.00 0.02
H23 -0.57 4.63 1.61 0.00 0.00 0.00
H24 -1.58 3.69 3.66 0.00 -0.01 -0.01
H25 -1.13 1.34 4.29 0.00 0.00 0.00
H26 0.32 -0.06 2.87 -0.01 0.04 -0.01